**Reaction enthalpies from bond strengths, calculated (gas phase, 298.15 K, bond dissociation enthalpies in kJ/mol, ±2 kJ/mol)**

CCOCCc1ccccc1 + Br -> CBr + COCCc1ccccc1: ΔH 34.2 kJ/mol
  broken: C-C in CCOCCc1ccccc1 365.7, Br-H in Br 364.7
  formed: C-Br in CBr 293.5, C-H in COCCc1ccccc1 402.7

CC(C)C1CN(N)CCO1 + ClCl -> NN1CCOC(Cl)C1 + CC(C)Cl: ΔH -118.5 kJ/mol
  broken: C-C in CC(C)C1CN(N)CCO1 347.2, Cl-Cl in ClCl 242.0
  formed: C-Cl in NN1CCOC(Cl)C1 350.9, C-Cl in CC(C)Cl 356.8